Interaction energies, calculated (isolated molecules, molecules kept rigid in the shapes that they have in contact, zero with the same shapes far apart, ±0.4 kJ/mol):

C#C[SiH2]C and fluoromethane, CF, Si···F

| distance (Å) | energy (kJ/mol) |
| --- | --- |
| 2.89 | -5.8 |
| 3.09 | -10.2 |
| 3.29 | -11.2 |
| 3.49 | -10.6 |
| 3.69 | -9.3 |
| 3.99 | -7.2 |
| 4.29 | -5.4 |
| 4.79 | -3.3 |
| 5.29 | -2.0 |
| 6.29 | -0.9 |
| 7.29 | -0.4 |
| 9.29 | -0.1 |

CC(C)CS and acetone, CC(C)=O, S···O

| distance (Å) | energy (kJ/mol) |
| --- | --- |
| 3.14 | -11.4 |
| 3.34 | -17.4 |
| 3.54 | -18.8 |
| 3.74 | -17.9 |
| 3.94 | -16.1 |
| 4.24 | -13.0 |
| 4.54 | -10.2 |
| 5.04 | -6.6 |
| 5.54 | -4.3 |
| 6.54 | -2.0 |
| 7.54 | -1.1 |
| 9.54 | -0.4 |

C#CC(C)=C=O and acetone, CC(C)=O, O···C

| distance (Å) | energy (kJ/mol) |
| --- | --- |
| 2.63 | -10.9 |
| 2.83 | -18.1 |
| 3.03 | -19.8 |
| 3.23 | -18.9 |
| 3.43 | -16.9 |
| 3.73 | -13.5 |
| 4.03 | -10.5 |
| 4.53 | -6.9 |
| 5.03 | -4.6 |
| 6.03 | -2.2 |
| 7.03 | -1.2 |
| 9.03 | -0.5 |

C#CC/C=C/N and dimethyl sulfide, CSC, C···S

| distance (Å) | energy (kJ/mol) |
| --- | --- |
| 3.12 | -13.4 |
| 3.32 | -20.7 |
| 3.52 | -22.4 |
| 3.72 | -21.4 |
| 3.92 | -19.1 |
| 4.22 | -15.3 |
| 4.52 | -11.8 |
| 5.02 | -7.5 |
| 5.52 | -4.8 |
| 6.52 | -2.1 |
| 7.52 | -1.0 |
| 9.52 | -0.3 |

C#C[C@@H]1C=CC1 and ammonia, N, C···N

| distance (Å) | energy (kJ/mol) |
| --- | --- |
| 3.02 | -7.5 |
| 3.22 | -12.5 |
| 3.42 | -13.7 |
| 3.62 | -13.0 |
| 3.82 | -11.5 |
| 4.12 | -8.9 |
| 4.42 | -6.5 |
| 4.92 | -3.7 |
| 5.42 | -2.0 |
| 6.42 | -0.6 |
| 7.42 | -0.2 |
| 9.42 | 0.0 |

OCCCCF and acetonitrile, CC#N, H···N

| distance (Å) | energy (kJ/mol) |
| --- | --- |
| 1.63 | -21.9 |
| 1.83 | -37.3 |
| 2.03 | -40.9 |
| 2.23 | -38.9 |
| 2.43 | -34.7 |
| 2.73 | -27.7 |
| 3.03 | -21.5 |
| 3.53 | -13.9 |
| 4.03 | -8.9 |
| 5.03 | -3.8 |
| 6.03 | -1.8 |
| 8.03 | -0.5 |